Conformers (computed, isolated molecules, atoms numbered as in the SMILES, hydrogens last, ±0.004 eV)

CC(=O)NCO[C@]1(O)C[C@@H](COC(N)=O)c2cncnc2N1:

conformer: shape | energy above the lowest (eV)
1: C1-C2-N4-C5 172°; C2-N4-C5-O6 -68°; N4-C5-O6-C7 125°; C5-O6-C7-O8 -33°; O6-C7-O8-H29 -42°; hydrogen bond O8-H···O3 1.78 Å | 0.000
2: C1-C2-N4-C5 -173°; C2-N4-C5-O6 68°; N4-C5-O6-C7 -126°; C5-O6-C7-O8 37°; O6-C7-O8-H29 42°; hydrogen bond O8-H···O3 1.81 Å | 0.015
3: C1-C2-N4-C5 174°; C2-N4-C5-O6 97°; N4-C5-O6-C7 -76°; C5-O6-C7-O8 -35°; O6-C7-O8-H29 78°; hydrogen bond O8-H···O3 1.81 Å | 0.046
4: C1-C2-N4-C5 172°; C2-N4-C5-O6 -94°; N4-C5-O6-C7 -89°; C5-O6-C7-O8 48°; O6-C7-O8-H29 -179° | 0.167
5: C1-C2-N4-C5 -169°; C2-N4-C5-O6 96°; N4-C5-O6-C7 88°; C5-O6-C7-O8 -38°; O6-C7-O8-H29 110° | 0.211

CC(=O)NCO[C@]12C[C@H]3CC[C@H](C(F)F)C[C@@]31CCO2:

1: C1-C2-N4-C5 -172°; C2-N4-C5-O6 97°; N4-C5-O6-C7 89°; C5-O6-C7-C8 175°; C11-C12-C13-F14 -68°; C8 on C9 equatorial; C13 on C12 equatorial; C18 on C17 axial; C7 on C17 equatorial; hydrogen bond N4-H···O20 2.28 Å | 0.000
2: C1-C2-N4-C5 -171°; C2-N4-C5-O6 85°; N4-C5-O6-C7 -168°; C5-O6-C7-C8 175°; C11-C12-C13-F14 61°; C8 on C9 equatorial; C13 on C12 equatorial; C18 on C17 axial; C7 on C17 equatorial | 0.021
3: C1-C2-N4-C5 168°; C2-N4-C5-O6 -92°; N4-C5-O6-C7 -85°; C5-O6-C7-C8 -76°; C11-C12-C13-F14 -60°; C8 on C9 equatorial; C13 on C12 equatorial; C18 on C17 axial; C7 on C17 equatorial; hydrogen bond N4-H···O20 2.30 Å | 0.033
4: C1-C2-N4-C5 167°; C2-N4-C5-O6 -95°; N4-C5-O6-C7 -86°; C5-O6-C7-C8 -76°; C11-C12-C13-F14 -67°; C8 on C9 equatorial; C13 on C12 equatorial; C18 on C17 axial; C7 on C17 equatorial; hydrogen bond N4-H···O20 2.26 Å | 0.043
5: C1-C2-N4-C5 -19°; C2-N4-C5-O6 -72°; N4-C5-O6-C7 -89°; C5-O6-C7-C8 -80°; C11-C12-C13-F14 58°; C8 on C9 equatorial; C13 on C12 equatorial; C18 on C17 axial; C7 on C17 equatorial | 0.075